## Computed electron affinities of radicals (isolated molecules, 298.15 K, ±3 kJ/mol)

| radical | anion | electron affinity (kJ/mol) |
| --- | --- | --- |
| COC(=O)[C]1OC1c1ccc(C#N)cc1 | COC(=O)[C-]1OC1c1ccc(C#N)cc1 | 204.2 |